Computed enthalpies of isomers (gas phase, 298.15 K)

**C15H16BClFNO2 (±0.013 eV)**

isomer: enthalpy above the lowest of these (eV)
- OB(O)Cn1cc(Cl)c(/C=C/c2ccccc2)c1CCF: 0.000
- OB(O)Cn1cc(Cl)c(/C=C\c2ccccc2)c1CCF: 0.143

**C12H15NO3S (±0.03 eV)**

- COc1ccc(CSC(=O)CNC(C)=O)cc1: 0.000
- C=CO[C@H](/C=C/c1ccc(N)cc1)S(C)(=O)=O: 1.781
- C=C[C@H](N/C=C\S(C)(=O)=O)Oc1ccccc1: 1.809

**C10H19N4O3PS (±0.013 eV)**

- C[C@H](CCN)OC[P@@](C)c1nnncc1S(C)(=O)=O: 0.000
- C[C@H](CCN)OC[P@](C)c1nnncc1S(C)(=O)=O: 0.078

**C15H14FN3O3 (±0.014 eV)**

- Cc1cc2c(c(O)n1)[C@H](COc1cc(F)c[nH]1)O[C@@H](C#N)C2: 0.000
- Cc1cc2c(c(O)n1)[C@H](COc1cc(F)c[nH]1)O[C@H](C#N)C2: 0.037